## Enthalpies of homolysis (calculated, isolated molecules, 298.15 K, machine-learned potential, ±0.6 kcal/mol)

### CSCOc1cccc(C(C)=O)c1

bond	radicals formed	enthalpy of homolysis (kcal/mol)
C-S	[CH3] + CC(=O)c1cccc(OC[S])c1	74.1
C-S	C[S] + [CH2]Oc1cccc(C(C)=O)c1	71.5
C-O	[CH2]SC + CC(=O)c1cccc([O])c1	60.3
C-O	CSC[O] + CC(=O)c1c[c]ccc1	100.1
C-C	CSCOc1c[c]ccc1 + C[C]=O	98.1
C-C	CSCOc1cccc([C]=O)c1 + [CH3]	85.1
C-H	[CH2]SCOc1cccc(C(C)=O)c1 + [H]	95.6
C-H	CS[CH]Oc1cccc(C(C)=O)c1 + [H]	93.9
C-H	CSCOc1[c]ccc(C(C)=O)c1 + [H]	112.7
C-H	CSCOc1c[c]cc(C(C)=O)c1 + [H]	112.9
C-H	CSCOc1cc[c]c(C(C)=O)c1 + [H]	112.8
C-H	[CH2]C(=O)c1cccc(OCSC)c1 + [H]	96.6
C-H	CSCOc1[c]c(C(C)=O)ccc1 + [H]	111.1

### CSCOc1cccc(C(C)C)c1

bond	radicals formed	enthalpy of homolysis (kcal/mol)
C-S	[CH3] + CC(C)c1cccc(OC[S])c1	74.2
C-S	C[S] + [CH2]Oc1cccc(C(C)C)c1	71.2
C-O	[CH2]SC + CC(C)c1cccc([O])c1	59.1
C-O	CSC[O] + CC(C)c1c[c]ccc1	99.7
C-C	CSCOc1c[c]ccc1 + C[CH]C	100.9
C-C	C[CH]c1cccc(OCSC)c1 + [CH3]	76.5
C-H	[CH2]SCOc1cccc(C(C)C)c1 + [H]	94.9
C-H	CS[CH]Oc1cccc(C(C)C)c1 + [H]	93.3
C-H	CSCOc1[c]ccc(C(C)C)c1 + [H]	112.5
C-H	CSCOc1c[c]cc(C(C)C)c1 + [H]	112.5
C-H	CSCOc1cc[c]c(C(C)C)c1 + [H]	113.5
C-H	CSCOc1cccc([C](C)C)c1 + [H]	86.9
C-H	[CH2]C(C)c1cccc(OCSC)c1 + [H]	101.5
C-H	CSCOc1[c]c(C(C)C)ccc1 + [H]	111.1